Effects of one substituent, computed (gas phase, 298.15 K, machine-learned potential, ±2 kJ/mol)

Bond dissociation enthalpy:

substituent: molecule; product; bond dissociation enthalpy (kJ/mol)
ethyl: CCc1cccc(C(=O)OCC(C)(C)C)c1; CCc1cccc([C]=O)c1 + CC(C)(C)C[O]; 418.1
cyano: CC(C)(C)COC(=O)c1cccc(C#N)c1; CC(C)(C)C[O] + N#Cc1cccc([C]=O)c1; 423.7
vinyl: C=Cc1cccc(C(=O)OCC(C)(C)C)c1; C=Cc1cccc([C]=O)c1 + CC(C)(C)C[O]; 419.1
cyclopropyl: CC(C)(C)COC(=O)c1cccc(C2CC2)c1; CC(C)(C)C[O] + O=[C]c1cccc(C2CC2)c1; 418.3
aminomethyl: CC(C)(C)COC(=O)c1cccc(CN)c1; CC(C)(C)C[O] + NCc1cccc([C]=O)c1; 417.9
acetyl: CC(=O)c1cccc(C(=O)OCC(C)(C)C)c1; CC(=O)c1cccc([C]=O)c1 + CC(C)(C)C[O]; 420.9
methyl: Cc1cccc(C(=O)OCC(C)(C)C)c1; Cc1cccc([C]=O)c1 + CC(C)(C)C[O]; 418.0
nitro: CC(C)(C)COC(=O)c1cccc([N+](=O)[O-])c1; CC(C)(C)C[O] + O=[C]c1cccc([N+](=O)[O-])c1; 424.6
ethynyl: C#Cc1cccc(C(=O)OCC(C)(C)C)c1; C#Cc1cccc([C]=O)c1 + CC(C)(C)C[O]; 420.4
tert-butyl: CC(C)(C)COC(=O)c1cccc(C(C)(C)C)c1; CC(C)(C)C[O] + CC(C)(C)c1cccc([C]=O)c1; 418.5
H: CC(C)(C)COC(=O)c1ccccc1; CC(C)(C)C[O] + O=[C]c1ccccc1; 418.5
acetoxy: CC(=O)Oc1cccc(C(=O)OCC(C)(C)C)c1; CC(=O)Oc1cccc([C]=O)c1 + CC(C)(C)C[O]; 419.9

substituent: molecule; product; bond dissociation enthalpy (kJ/mol)
trifluoromethyl: NS(=O)(=O)CC(F)(F)F; [NH2] + O=[S](=O)CC(F)(F)F; 331.9
4-methylphenyl: Cc1ccc(CS(N)(=O)=O)cc1; Cc1ccc(C[S](=O)=O)cc1 + [NH2]; 325.6
acetyl: CC(=O)CS(N)(=O)=O; CC(=O)C[S](=O)=O + [NH2]; 333.6
dimethylphosphino: CP(C)CS(N)(=O)=O; CP(C)C[S](=O)=O + [NH2]; 314.7
cyanomethyl: N#CCCS(N)(=O)=O; N#CCC[S](=O)=O + [NH2]; 332.7
hydroxy: NS(=O)(=O)CO; [NH2] + O=[S](=O)CO; 323.6
4-methoxyphenyl: COc1ccc(CS(N)(=O)=O)cc1; COc1ccc(C[S](=O)=O)cc1 + [NH2]; 325.1
4-cyanophenyl: N#Cc1ccc(CS(N)(=O)=O)cc1; N#Cc1ccc(C[S](=O)=O)cc1 + [NH2]; 328.5
methylsulfinyl: CS(=O)CS(N)(=O)=O; CS(=O)C[S](=O)=O + [NH2]; 342.8
dimethylamino: CN(C)CS(N)(=O)=O; CN(C)C[S](=O)=O + [NH2]; 287.4
chloromethyl: NS(=O)(=O)CCCl; [NH2] + O=[S](=O)CCCl; 327.2
trimethylsilyl: C[Si](C)(C)CS(N)(=O)=O; C[Si](C)(C)C[S](=O)=O + [NH2]; 320.3

Proton affinity:

substituent: molecule; product; proton affinity (kJ/mol)
carboxymethyl: O=C(O)CC1CC(=O)NC1=O; O=C(O)CC1CC(=O)NC1=[OH+]; 869.7
4-cyanophenyl: N#Cc1ccc(C2CC(=O)NC2=O)cc1; N#Cc1ccc(C2CC(=O)NC2=[OH+])cc1; 816.7
methylsulfonyl: CS(=O)(=O)C1CC(=O)NC1=O; CS(=O)(=O)C1CC(=O)NC1=[OH+]; 820.5
isopropenyl: C=C(C)C1CC(=O)NC1=O; C=C(C)C1CC(=O)NC1=[OH+]; 840.8
trifluoromethoxy: O=C1CC(OC(F)(F)F)C(=O)N1; O=C1CC(OC(F)(F)F)C(=[OH+])N1; 799.2
trimethylsilyl: C[Si](C)(C)C1CC(=O)NC1=O; C[Si](C)(C)C1CC(=O)NC1=[OH+]; 857.3
4-chlorophenyl: O=C1CC(c2ccc(Cl)cc2)C(=O)N1; O=C1CC(c2ccc(Cl)cc2)C(=[OH+])N1; 836.3
phenoxy: O=C1CC(Oc2ccccc2)C(=O)N1; O=C1CC(Oc2ccccc2)C(=[OH+])N1; 836.8
2-thienyl: O=C1CC(c2cccs2)C(=O)N1; O=C1CC(c2cccs2)C(=[OH+])N1; 843.2
benzyl: O=C1CC(Cc2ccccc2)C(=O)N1; O=C1CC(Cc2ccccc2)C(=[OH+])N1; 857.6
4-(trifluoromethyl)phenyl: O=C1CC(c2ccc(C(F)(F)F)cc2)C(=O)N1; O=C1CC(c2ccc(C(F)(F)F)cc2)C(=[OH+])N1; 825.7
isopropyl: CC(C)C1CC(=O)NC1=O; CC(C)C1CC(=O)NC1=[OH+]; 835.2